**Reaction thermochemistry (computed, gas phase, 298.15 K, ±0.6 kcal/mol)**

| reaction | heat of reaction (kcal/mol) | Gibbs energy of reaction (kcal/mol) |
| --- | --- | --- |
| C=CC1CC(S)OC1=O + Br (hydrogen bromide) -> O=C1OC(S)CC1CCBr | -18.1 | -7.1 |
| C=CC1CC(S)OC1=O + BrBr (bromine) -> O=C1OC(S)CC1C(Br)CBr | -28.3 | -16.4 |
| C=CC1CC(S)OC1=O + ClCl (chlorine) -> C=CC1C(=O)OC(S)C1Cl + Cl (hydrogen chloride) | -26.6 | -26.1 |
| C=CC1CC(S)OC1=O + O (water) -> O=C1OC(S)CC1CCO | -9.8 | 1.1 |